Heats of reaction (computed, gas phase, 298.15 K, from a machine-learned potential, ±3 kJ/mol)

reaction: type, reaction enthalpy (kJ/mol)
OC1C=CCCC1 + O (water) -> OC1CCCCC1O: addition of water to the C=C bond, -54.8
OC1C=CCCC1 -> O=C1C=CCCC1 + [H][H] (hydrogen): loss of hydrogen from the alcohol, 45.3
OC1C=CCCC1Oc1ccccc1 + ClCl (chlorine) -> OC1C=CCCC1Oc1cccc(Cl)c1 + Cl (hydrogen chloride): chlorination of the aromatic ring, -121.6
OC1C=CCCC1Oc1ccccc1 + ClCl (chlorine) -> OC1C=CCC(Cl)C1Oc1ccccc1 + Cl (hydrogen chloride): chlorination of a saturated carbon, -121.1
OC1CCC=CC1C(F)(F)F + Br (hydrogen bromide) -> OC1CCC(Br)CC1C(F)(F)F: addition of hydrogen bromide to the C=C bond, -83.2
OC1CCC=CC1C(F)(F)F + Cl (hydrogen chloride) -> OC1CCC(Cl)CC1C(F)(F)F: addition of hydrogen chloride to the C=C bond, -75.5
OCC1C=CCCC1C1CCC1 + [H][H] (hydrogen) -> CCC(C)C1CCC=CC1CO: opening of the four-membered ring with hydrogen, -137.8
OCC1C=CCCC1C1CCC1 + ClCl (chlorine) -> OCC1C=CCCC1C1CC(Cl)C1 + Cl (hydrogen chloride): chlorination of a saturated carbon, -130.4
OCC1C=CCCC1CF + ClCl (chlorine) -> OC(Cl)C1C=CCCC1CF + Cl (hydrogen chloride): chlorination of a saturated carbon, -140.7
OCC1C=CCCC1CF -> C=C1C=CCCC1CF + O (water): loss of water, 13.8
OCC1CC=CCC1 + O (water) -> OCC1CCC(O)CC1: addition of water to the C=C bond, -44.4
OCC1CC=CCC1 + ClCl (chlorine) -> OCC1(Cl)CC=CCC1 + Cl (hydrogen chloride): chlorination of a saturated carbon, -146.4
OCC1CCC=CC1F + [H][H] (hydrogen) -> OCC1CCCCC1F: hydrogenation of the C=C bond, -125.5
OCC1CCC=CC1F + BrBr (bromine) -> OCC1CCC(Br)C(Br)C1F: addition of bromine to the C=C bond, -121.3
OCCC1CC=CCC1 + C (methane) -> CCC1CC=CCC1 + CO (methanol): exchange of groups with methane, 23.6
OCCC1CC=CCC1 + Cl (hydrogen chloride) -> OCCC1CCC(Cl)CC1: addition of hydrogen chloride to the C=C bond, -69.2